Bonds broken and formed, calculated (isolated molecules, 298.15 K, bond dissociation enthalpies in kJ/mol, from a machine-learned potential, ±3 kJ/mol)

CC(=O)NCNC(=O)CC(C)(C)C + chloromethane (CCl) -> CC(=O)NCN(C)C(=O)CC(C)(C)C + hydrogen chloride (Cl): ΔH 2.2 kJ/mol
  broken: N-H in CC(=O)NCNC(=O)CC(C)(C)C 459.6, C-Cl in chloromethane (CCl) 349.7
  formed: N-C in CC(=O)NCN(C)C(=O)CC(C)(C)C 376.0, H-Cl in hydrogen chloride (Cl) 431.1